Conformers of C#C[C@H]1CCC(=O)[C@H](N(C)C)C1 (computed, gas phase, atoms numbered as in the SMILES, hydrogens last, machine-learned potential, ±0.004 eV)

conformer: shape, relative energy (eV)
- 1: C6-C8-N9-C10 -176°, 0.000
- 2: C6-C8-N9-C10 67°, 0.043
- 3: C6-C8-N9-C10 -72°, 0.091
- 4: C6-C8-N9-C10 -172°, 0.106
- 5: C6-C8-N9-C10 -178°, 0.192